**Effects of one substituent, calculated (isolated molecules, 298.15 K, ±2 kJ/mol)**

Bond dissociation enthalpy

substituent	molecule	product	bond dissociation enthalpy (kJ/mol)
H	CC(CO)c1ccc(N)cc1	CC(C[O])c1ccc(N)cc1 + [H]	442.4
allyl	C=CCCC(CO)c1ccc(N)cc1	C=CCCC(C[O])c1ccc(N)cc1 + [H]	441.7
isopropyl	CC(C)CC(CO)c1ccc(N)cc1	CC(C)CC(C[O])c1ccc(N)cc1 + [H]	440.3
cyanomethyl	N#CCCC(CO)c1ccc(N)cc1	N#CCCC(C[O])c1ccc(N)cc1 + [H]	441.3
chloromethyl	Nc1ccc(C(CO)CCCl)cc1	Nc1ccc(C(C[O])CCCl)cc1 + [H]	442.5

Hydrogenation of the C#C bond to C=C with [H][H]

substituent	molecule	product	reaction enthalpy (kJ/mol)
H	C#CCCC=C	C=CCCC=C	-166.9
trifluoromethoxy	C=CCCC#COC(F)(F)F	C=CCCC=COC(F)(F)F	-227.4
2-oxopropyl	C=CCCC#CCC(C)=O	C=CCCC=CCC(C)=O	-161.0
amino	C=CCCC#CN	C=CCCC=CN	-188.2
fluoromethyl	C=CCCC#CCF	C=CCCC=CCF	-173.4